# Bond dissociation enthalpies (calculated, gas phase, 298.15 K, some bonds left out, from a machine-learned potential, ±0.5 kcal/mol)

## N#CCc1ccc(CF)s1

{"bond": "C-H", "radicals_formed": "N#C[CH]c1ccc(CF)s1 + [H]", "bond_dissociation_enthalpy_kcal_per_mol": 79.3}
{"bond": "C-H", "radicals_formed": "N#CCc1ccc([CH]F)s1 + [H]", "bond_dissociation_enthalpy_kcal_per_mol": 86.5}
{"bond": "C-F", "radicals_formed": "[CH2]c1ccc(CC#N)s1 + [F]", "bond_dissociation_enthalpy_kcal_per_mol": 95.2}
{"bond": "C-C", "radicals_formed": "[CH2]C#N + FCc1cc[c]s1", "bond_dissociation_enthalpy_kcal_per_mol": 98.3}
{"bond": "C-C", "radicals_formed": "[C]#N + [CH2]c1ccc(CF)s1", "bond_dissociation_enthalpy_kcal_per_mol": 102.9}
{"bond": "C-C", "radicals_formed": "N#CCc1cc[c]s1 + [CH2]F", "bond_dissociation_enthalpy_kcal_per_mol": 107.8}
{"bond": "C-H", "radicals_formed": "N#CCc1[c]cc(CF)s1 + [H]", "bond_dissociation_enthalpy_kcal_per_mol": 116.0}
{"bond": "C-H", "radicals_formed": "N#CCc1c[c]c(CF)s1 + [H]", "bond_dissociation_enthalpy_kcal_per_mol": 116.0}

## CN(C)c1ccc(O)cn1

{"bond": "C-N", "radicals_formed": "[CH3] + C[N]c1ccc(O)cn1", "bond_dissociation_enthalpy_kcal_per_mol": 70.8}
{"bond": "O-H", "radicals_formed": "CN(C)c1ccc([O])cn1 + [H]", "bond_dissociation_enthalpy_kcal_per_mol": 79.6}
{"bond": "C-H", "radicals_formed": "[CH2]N(C)c1ccc(O)cn1 + [H]", "bond_dissociation_enthalpy_kcal_per_mol": 90.3}
{"bond": "C-N", "radicals_formed": "C[N]C + Oc1cc[c]nc1", "bond_dissociation_enthalpy_kcal_per_mol": 94.9}
{"bond": "C-H", "radicals_formed": "CN(C)c1ccc(O)[c]n1 + [H]", "bond_dissociation_enthalpy_kcal_per_mol": 105.8}
{"bond": "C-O", "radicals_formed": "CN(C)c1cc[c]cn1 + [OH]", "bond_dissociation_enthalpy_kcal_per_mol": 110.5}
{"bond": "C-H", "radicals_formed": "CN(C)c1[c]cc(O)cn1 + [H]", "bond_dissociation_enthalpy_kcal_per_mol": 111.0}
{"bond": "C-H", "radicals_formed": "CN(C)c1c[c]c(O)cn1 + [H]", "bond_dissociation_enthalpy_kcal_per_mol": 112.8}

## N#Cc1ccc(C=C=Cc2ccc(N)cc2)cc1

{"bond": "C-H", "radicals_formed": "N#Cc1ccc(C=C=[C]c2ccc(N)cc2)cc1 + [H]", "bond_dissociation_enthalpy_kcal_per_mol": 79.7}
{"bond": "C-H", "radicals_formed": "N#Cc1ccc([C]=C=Cc2ccc(N)cc2)cc1 + [H]", "bond_dissociation_enthalpy_kcal_per_mol": 80.5}
{"bond": "N-H", "radicals_formed": "N#Cc1ccc(C=C=Cc2ccc([NH])cc2)cc1 + [H]", "bond_dissociation_enthalpy_kcal_per_mol": 89.5}
{"bond": "C-C", "radicals_formed": "N#Cc1cc[c]cc1 + [CH]=C=Cc1ccc(N)cc1", "bond_dissociation_enthalpy_kcal_per_mol": 90.0}
{"bond": "C-C", "radicals_formed": "[CH]=C=Cc1ccc(C#N)cc1 + Nc1cc[c]cc1", "bond_dissociation_enthalpy_kcal_per_mol": 91.2}
{"bond": "C-N", "radicals_formed": "N#Cc1ccc(C=C=Cc2cc[c]cc2)cc1 + [NH2]", "bond_dissociation_enthalpy_kcal_per_mol": 104.8}
{"bond": "C-H", "radicals_formed": "N#Cc1ccc(C=C=Cc2[c]cc(N)cc2)cc1 + [H]", "bond_dissociation_enthalpy_kcal_per_mol": 112.9}
{"bond": "C-H", "radicals_formed": "N#Cc1ccc(C=C=Cc2c[c]c(N)cc2)cc1 + [H]", "bond_dissociation_enthalpy_kcal_per_mol": 113.4}
{"bond": "C-H", "radicals_formed": "N#Cc1c[c]c(C=C=Cc2ccc(N)cc2)cc1 + [H]", "bond_dissociation_enthalpy_kcal_per_mol": 114.2}
{"bond": "C-H", "radicals_formed": "N#Cc1[c]cc(C=C=Cc2ccc(N)cc2)cc1 + [H]", "bond_dissociation_enthalpy_kcal_per_mol": 114.2}
{"bond": "C-C", "radicals_formed": "[C]#N + Nc1ccc(C=C=Cc2cc[c]cc2)cc1", "bond_dissociation_enthalpy_kcal_per_mol": 134.5}

## CSC=CCCN

{"bond": "C-C", "radicals_formed": "[CH2]C=CSC + [CH2]N", "bond_dissociation_enthalpy_kcal_per_mol": 65.6}
{"bond": "C-S", "radicals_formed": "[CH3] + NCCC=C[S]", "bond_dissociation_enthalpy_kcal_per_mol": 66.7}
{"bond": "C-H", "radicals_formed": "CSC=C[CH]CN + [H]", "bond_dissociation_enthalpy_kcal_per_mol": 84.5}
{"bond": "C-S", "radicals_formed": "C[S] + [CH]=CCCN", "bond_dissociation_enthalpy_kcal_per_mol": 85.8}
{"bond": "C-N", "radicals_formed": "[CH2]CC=CSC + [NH2]", "bond_dissociation_enthalpy_kcal_per_mol": 86.9}
{"bond": "C-H", "radicals_formed": "CSC=CC[CH]N + [H]", "bond_dissociation_enthalpy_kcal_per_mol": 92.4}
{"bond": "C-H", "radicals_formed": "[CH2]SC=CCCN + [H]", "bond_dissociation_enthalpy_kcal_per_mol": 93.9}
{"bond": "N-H", "radicals_formed": "CSC=CCC[NH] + [H]", "bond_dissociation_enthalpy_kcal_per_mol": 100.7}
{"bond": "C-C", "radicals_formed": "[CH]=CSC + [CH2]CN", "bond_dissociation_enthalpy_kcal_per_mol": 102.7}
{"bond": "C-H", "radicals_formed": "CS[C]=CCCN + [H]", "bond_dissociation_enthalpy_kcal_per_mol": 103.4}
{"bond": "C-H", "radicals_formed": "CSC=[C]CCN + [H]", "bond_dissociation_enthalpy_kcal_per_mol": 107.6}

## CC(=O)NC1C=C1Cc1ccccc1

{"bond": "C-H", "radicals_formed": "CC(=O)NC1C=C1[CH]c1ccccc1 + [H]", "bond_dissociation_enthalpy_kcal_per_mol": 79.5}
{"bond": "C-C", "radicals_formed": "CC(=O)NC1[C]=C1 + [CH2]c1ccccc1", "bond_dissociation_enthalpy_kcal_per_mol": 87.2}
{"bond": "C-C", "radicals_formed": "[CH3] + O=[C]NC1C=C1Cc1ccccc1", "bond_dissociation_enthalpy_kcal_per_mol": 87.9}
{"bond": "C-C", "radicals_formed": "[CH2]C1=CC1NC(C)=O + [c]1ccccc1", "bond_dissociation_enthalpy_kcal_per_mol": 90.9}
{"bond": "C-N", "radicals_formed": "C[C]=O + [NH]C1C=C1Cc1ccccc1", "bond_dissociation_enthalpy_kcal_per_mol": 92.7}
{"bond": "C-H", "radicals_formed": "[CH2]C(=O)NC1C=C1Cc1ccccc1 + [H]", "bond_dissociation_enthalpy_kcal_per_mol": 98.5}
{"bond": "C-H", "radicals_formed": "CC(=O)N[C]1C=C1Cc1ccccc1 + [H]", "bond_dissociation_enthalpy_kcal_per_mol": 98.7}
{"bond": "C-N", "radicals_formed": "CC([NH])=O + [CH]1C=C1Cc1ccccc1", "bond_dissociation_enthalpy_kcal_per_mol": 99.7}
{"bond": "N-H", "radicals_formed": "CC(=O)[N]C1C=C1Cc1ccccc1 + [H]", "bond_dissociation_enthalpy_kcal_per_mol": 101.6}
{"bond": "C-H", "radicals_formed": "CC(=O)NC1[C]=C1Cc1ccccc1 + [H]", "bond_dissociation_enthalpy_kcal_per_mol": 104.0}
{"bond": "C-H", "radicals_formed": "CC(=O)NC1C=C1Cc1c[c]ccc1 + [H]", "bond_dissociation_enthalpy_kcal_per_mol": 112.3}
{"bond": "C-H", "radicals_formed": "CC(=O)NC1C=C1Cc1cc[c]cc1 + [H]", "bond_dissociation_enthalpy_kcal_per_mol": 112.7}
{"bond": "C-H", "radicals_formed": "CC(=O)NC1C=C1Cc1[c]cccc1 + [H]", "bond_dissociation_enthalpy_kcal_per_mol": 113.6}

## COC(=O)C(N)C(=O)OCSC

{"bond": "C-C", "radicals_formed": "COC(=O)[CH]N + CSCO[C]=O", "bond_dissociation_enthalpy_kcal_per_mol": 71.3}
{"bond": "C-C", "radicals_formed": "CO[C]=O + CSCOC(=O)[CH]N", "bond_dissociation_enthalpy_kcal_per_mol": 71.9}
{"bond": "C-S", "radicals_formed": "[CH2]OC(=O)C(N)C(=O)OC + C[S]", "bond_dissociation_enthalpy_kcal_per_mol": 72.7}
{"bond": "C-S", "radicals_formed": "COC(=O)C(N)C(=O)OC[S] + [CH3]", "bond_dissociation_enthalpy_kcal_per_mol": 73.8}
{"bond": "C-H", "radicals_formed": "COC(=O)[C](N)C(=O)OCSC + [H]", "bond_dissociation_enthalpy_kcal_per_mol": 75.7}
{"bond": "C-N", "radicals_formed": "COC(=O)[CH]C(=O)OCSC + [NH2]", "bond_dissociation_enthalpy_kcal_per_mol": 82.2}
{"bond": "C-O", "radicals_formed": "[CH3] + CSCOC(=O)C(N)C([O])=O", "bond_dissociation_enthalpy_kcal_per_mol": 87.1}
{"bond": "C-H", "radicals_formed": "[CH2]SCOC(=O)C(N)C(=O)OC + [H]", "bond_dissociation_enthalpy_kcal_per_mol": 94.5}
{"bond": "C-H", "radicals_formed": "COC(=O)C(N)C(=O)O[CH]SC + [H]", "bond_dissociation_enthalpy_kcal_per_mol": 96.1}
{"bond": "C-O", "radicals_formed": "COC(=O)C(N)[C]=O + CSC[O]", "bond_dissociation_enthalpy_kcal_per_mol": 96.6}
{"bond": "C-O", "radicals_formed": "C[O] + CSCOC(=O)C(N)[C]=O", "bond_dissociation_enthalpy_kcal_per_mol": 99.6}
{"bond": "C-H", "radicals_formed": "[CH2]OC(=O)C(N)C(=O)OCSC + [H]", "bond_dissociation_enthalpy_kcal_per_mol": 100.2}
{"bond": "N-H", "radicals_formed": "COC(=O)C([NH])C(=O)OCSC + [H]", "bond_dissociation_enthalpy_kcal_per_mol": 102.4}